Calculated bonds broken and formed (gas phase, 298.15 K, bond dissociation enthalpies in kcal/mol, ±0.6 kcal/mol)

COC(=O)c1cccc(C(F)(F)F)c1 + OO -> COC(=O)c1cccc(O)c1 + OC(F)(F)F: ΔH -66.2 kcal/mol
  broken: C-C in COC(=O)c1cccc(C(F)(F)F)c1 110.2, O-O in OO 50.1
  formed: C-O in COC(=O)c1cccc(O)c1 111.9, C-O in OC(F)(F)F 114.6